Conformers of C=C[C@@]12CN[C@H](C(N)=O)C[C@H]1CCO2, computed (gas phase, atoms numbered as in the SMILES, hydrogens last, ±0.004 eV)

conformer: shape | energy above the lowest (eV)
1: C1-C2-C3-C4 116°; N5-C6-C7-N8 24°; C6-C7-N8-H22 178°; C2 on C3 axial; O14 on C3 equatorial; C7 on C6 axial; C12 on C11 equatorial | 0.000
2: C1-C2-C3-C4 18°; N5-C6-C7-N8 24°; C6-C7-N8-H22 -3°; C2 on C3 axial; O14 on C3 equatorial; C7 on C6 axial; C12 on C11 equatorial | 0.073
3: C1-C2-C3-C4 123°; N5-C6-C7-N8 -169°; C6-C7-N8-H22 -169°; C2 on C3 axial; O14 on C3 equatorial; C7 on C6 axial; C12 on C11 equatorial | 0.158
4: C1-C2-C3-C4 122°; N5-C6-C7-N8 16°; C6-C7-N8-H22 -176°; C2 on C3 axial; O14 on C3 equatorial; C7 on C6 axial; C12 on C11 equatorial | 0.165